## Computed bond strengths (gas phase, 298.15 K, from a machine-learned potential, ±0.5 kcal/mol)

### CCCNC(=O)NCC

bond: radicals formed; bond dissociation enthalpy (kcal/mol)
C-C: [CH2]C + [CH2]NC(=O)NCC; 82.7
C-C: [CH2]NC(=O)NCCC + [CH3]; 83.7
C-N: CCCNC([NH])=O + [CH2]C; 89.9
C-C: [CH3] + [CH2]CNC(=O)NCC; 90.2
C-N: [CH2]CC + CCNC([NH])=O; 90.3
C-N: CCCN[C]=O + CC[NH]; 93.5
C-H: C[CH]NC(=O)NCCC + [H]; 93.6
C-N: CCC[NH] + CCN[C]=O; 93.7
C-H: CC[CH]NC(=O)NCC + [H]; 93.8
C-H: C[CH]CNC(=O)NCC + [H]; 99.5
C-H: [CH2]CCNC(=O)NCC + [H]; 101.4
N-H: CCC[N]C(=O)NCC + [H]; 101.6
N-H: CCCNC(=O)[N]CC + [H]; 101.6
C-H: [CH2]CNC(=O)NCCC + [H]; 102.4

### CCCNC(=O)NCC(=O)OC

C-C: [CH2]C + [CH2]NC(=O)NCC(=O)OC; 82.9
C-H: CCCNC(=O)N[CH]C(=O)OC + [H]; 82.9
C-N: CCCNC([NH])=O + [CH2]C(=O)OC; 86.7
C-C: [CH2]NC(=O)NCCC + CO[C]=O; 87.4
C-C: [CH3] + [CH2]CNC(=O)NCC(=O)OC; 90.2
C-O: CCCNC(=O)NCC([O])=O + [CH3]; 90.3
C-N: [CH2]CC + COC(=O)CNC([NH])=O; 91.3
C-H: CC[CH]NC(=O)NCC(=O)OC + [H]; 93.9
C-N: CCCN[C]=O + COC(=O)C[NH]; 94.1
C-N: CCC[NH] + COC(=O)CN[C]=O; 94.5
C-H: C[CH]CNC(=O)NCC(=O)OC + [H]; 99.0
C-H: [CH2]OC(=O)CNC(=O)NCCC + [H]; 100.1
C-H: [CH2]CCNC(=O)NCC(=O)OC + [H]; 101.1
C-O: CCCNC(=O)NC[C]=O + C[O]; 101.9
N-H: CCC[N]C(=O)NCC(=O)OC + [H]; 102.6
N-H: CCCNC(=O)[N]CC(=O)OC + [H]; 104.0

### CCCNC(=O)NCC(C)C

C-C: [CH2]NC(=O)NCCC + C[CH]C; 82.1
C-C: [CH2]C + [CH2]NC(=O)NCC(C)C; 83.3
C-C: C[CH]CNC(=O)NCCC + [CH3]; 89.4
C-N: [CH2]CC + CC(C)CNC([NH])=O; 90.2
C-C: [CH3] + [CH2]CNC(=O)NCC(C)C; 90.6
C-N: CCCNC([NH])=O + [CH2]C(C)C; 90.9
C-H: CC[CH]NC(=O)NCC(C)C + [H]; 93.2
C-N: CCCN[C]=O + CC(C)C[NH]; 93.6
C-N: CCC[NH] + CC(C)CN[C]=O; 93.6
C-H: CCCNC(=O)N[CH]C(C)C + [H]; 94.7
C-H: CCCNC(=O)NC[C](C)C + [H]; 97.9
C-H: C[CH]CNC(=O)NCC(C)C + [H]; 99.5
C-H: [CH2]CCNC(=O)NCC(C)C + [H]; 101.4
N-H: CCC[N]C(=O)NCC(C)C + [H]; 101.5
N-H: CCCNC(=O)[N]CC(C)C + [H]; 101.6
C-H: [CH2]C(C)CNC(=O)NCCC + [H]; 101.8

### CCCNC(=O)NCCN

C-C: [CH2]NC(=O)NCCC + [CH2]N; 77.4
C-C: [CH2]C + [CH2]NC(=O)NCCN; 82.4
C-N: [CH2]CNC(=O)NCCC + [NH2]; 87.8
C-C: [CH3] + [CH2]CNC(=O)NCCN; 89.8
C-N: [CH2]CC + [NH]C(=O)NCCN; 90.2
C-N: CCCNC([NH])=O + [CH2]CN; 91.9
C-H: CCCNC(=O)N[CH]CN + [H]; 92.8
C-N: CCC[NH] + NCCN[C]=O; 93.1
C-H: CCCNC(=O)NC[CH]N + [H]; 93.4
C-N: CCCN[C]=O + [NH]CCN; 93.8
C-H: CC[CH]NC(=O)NCCN + [H]; 93.9
C-H: C[CH]CNC(=O)NCCN + [H]; 98.6
N-H: CCCNC(=O)NCC[NH] + [H]; 99.4
C-H: [CH2]CCNC(=O)NCCN + [H]; 101.3
N-H: CCCNC(=O)[N]CCN + [H]; 101.7
N-H: CCC[N]C(=O)NCCN + [H]; 102.3